Computed electron affinities of radicals (gas phase, 298.15 K, ±2 kJ/mol)

radical                      anion                         electron affinity (kJ/mol)
[NH]C(=O)C(N)NC(=O)c1ccccc1  [NH-]C(=O)C(N)NC(=O)c1ccccc1  330
N[C](NC(=O)c1ccccc1)C(N)=O   NC(=O)[C-](N)NC(=O)c1ccccc1   127
[NH]C(NC(=O)c1ccccc1)C(N)=O  [NH-]C(NC(=O)c1ccccc1)C(N)=O  185
NC(=O)C(N)[N]C(=O)c1ccccc1   NC(=O)C(N)[N-]C(=O)c1ccccc1   349
N#C[C]1CCC1N                 N#C[C-]1CCC1N                 149
[NH]Cc1ccc2cc(C(N)=O)oc2c1   [NH-]Cc1ccc2cc(C(N)=O)oc2c1   128
[NH]C(=O)c1cc2ccc(CN)cc2o1   [NH-]C(=O)c1cc2ccc(CN)cc2o1   314
C=C(C)C=CC(=C)[CH]C(=O)O     C=C(C)C=CC(=C)[CH-]C(=O)O     197
C=C(C)C=CC(=C)CC([O])=O      C=C(C)C=CC(=C)CC(=O)[O-]      341
CC[N]C(=O)CNC(C)=O           CC[N-]C(=O)CNC(C)=O           306
CCNC(=O)[CH]NC(C)=O          CCNC(=O)[CH-]NC(C)=O          141
CCNC(=O)C[N]C(C)=O           CCNC(=O)C[N-]C(C)=O           311
[CH2]C(=O)NCC(=O)NCC         [CH2-]C(=O)NCC(=O)NCC         202
[NH]c1c[nH]c2cc(Cl)ccc12     [NH-]c1c[nH]c2cc(Cl)ccc12     122
NC1=C[N]c2cc(Cl)ccc21        Nc1c[n-]c2cc(Cl)ccc12         203
[CH2]S(=O)(=O)C1CCCCC1       [CH2-]S(=O)(=O)C1CCCCC1       217
CS(=O)(=O)[C]1CCCCC1         CS(=O)(=O)[C-]1CCCCC1         175
CC(C)[CH]C(=O)OC(C)C         CC(C)[CH-]C(=O)OC(C)C         158
CSc1cccc(C([NH])=O)n1        CSc1cccc(C([NH-])=O)n1        298
CO[CH]C(=O)OC(C)C            CO[CH-]C(=O)OC(C)C            131